**Geometry (calculated, isolated molecules, Å, at the energy minimum)**

C=C[C@H](O/C=C\c1ccc(C#N)cc1)[Si](C)(C)C, C15H19NOSi:

37
C=C[C@H](O/C=C\c1ccc(C#N)cc1)[Si](C)(C)C
C 1.068 3.063 -0.138
C 0.278 2.795 -1.179
C -0.519 1.545 -1.355
O -0.562 0.754 -0.156
C -1.378 1.228 0.814
C -1.520 0.656 2.019
C -0.856 -0.525 2.557
C 0.106 -1.269 1.856
C 0.699 -2.381 2.431
C 0.346 -2.779 3.722
C 0.963 -3.930 4.314
N 1.461 -4.859 4.792
C -0.609 -2.051 4.434
C -1.196 -0.941 3.853
Si 0.194 0.396 -2.703
C 1.849 -0.219 -2.115
C -1.007 -1.009 -2.933
C 0.365 1.398 -4.268
H 1.629 3.984 -0.095
H 1.162 2.374 0.689
H 0.203 3.506 -1.995
H -1.547 1.808 -1.640
H -1.935 2.121 0.557
H -2.227 1.146 2.675
H 0.387 -0.970 0.859
H 1.440 -2.947 1.884
H -0.882 -2.359 5.433
H -1.935 -0.380 4.408
H 2.323 -0.842 -2.875
H 1.744 -0.818 -1.210
H 2.519 0.612 -1.891
H -1.978 -0.649 -3.273
H -0.638 -1.721 -3.674
H -1.156 -1.546 -1.996
H 0.692 0.764 -5.093
H 1.100 2.195 -4.151
H -0.584 1.852 -4.558

Rotational constants (GHz): 0.690, 0.173, 0.155

C=C[C@H](O/C=C\c1ccc(Cl)cc1)B(O)O, C11H12BClO3:

28
C=C[C@H](O/C=C\c1ccc(Cl)cc1)B(O)O
C 1.464 0.963 -2.802
C 2.509 0.557 -2.083
C 2.436 0.010 -0.687
O 1.093 -0.243 -0.256
C 0.466 -1.278 -0.875
C -0.798 -1.631 -0.612
C -1.720 -1.015 0.344
C -3.097 -1.134 0.126
C -4.021 -0.567 0.993
C -3.566 0.121 2.109
Cl -4.707 0.834 3.198
C -2.207 0.237 2.367
C -1.294 -0.329 1.487
B 3.042 1.072 0.331
O 4.373 1.326 0.270
O 2.246 1.724 1.213
H 1.602 1.370 -3.792
H 0.454 0.895 -2.422
H 3.514 0.643 -2.481
H 3.012 -0.922 -0.635
H 1.051 -1.795 -1.625
H -1.185 -2.447 -1.207
H -3.450 -1.672 -0.744
H -5.082 -0.657 0.811
H -1.871 0.758 3.252
H -0.239 -0.262 1.705
H 4.642 2.004 0.893
H 1.331 1.440 1.122

Rotational constants (GHz): 0.910, 0.200, 0.175